Computed positions (Å) and forces (kcal/mol/Å, ±0.2), distorted molecules. Atoms in the order of the SMILES, hydrogens last

# Nc1ccc(/C=N/CC2CC2)cc1

Energy above the relaxed shape: 8.7 kcal/mol

atom x y z Fx Fy Fz
N1 -2.523 3.126 3.393 -69.0 -10.6 -22.7
C2 -1.760 2.397 2.480 -25.8 7.2 6.8
C3 -2.378 1.878 1.323 36.3 -5.9 2.3
C4 -1.582 1.224 0.402 7.5 8.6 14.8
C5 -0.196 1.079 0.614 -4.1 -12.1 -28.2
C6 0.636 0.387 -0.382 21.7 -15.9 -5.4
N7 0.209 -0.159 -1.461 -13.0 19.9 26.6
C8 1.161 -0.821 -2.277 -13.0 -12.4 -46.8
C9 0.818 -2.293 -2.453 -13.3 25.0 30.6
C10 1.291 -3.232 -1.351 -2.0 9.1 25.3
C11 1.880 -3.246 -2.715 20.9 -36.4 -21.0
C12 0.387 1.595 1.743 8.8 9.5 25.2
C13 -0.408 2.255 2.692 30.3 -2.0 -0.1
H14 -2.173 3.162 4.316 6.6 -0.7 18.7
H15 -3.580 2.904 3.369 61.0 11.9 2.9
H16 -3.417 1.989 1.147 -18.0 3.6 0.0
H17 -1.997 0.837 -0.495 -6.1 -7.7 -13.7
H18 1.738 0.289 -0.134 -21.7 6.6 -1.7
H19 1.152 -0.361 -3.290 -4.6 -2.5 11.1
H20 2.169 -0.709 -1.951 24.4 -1.3 15.7
H21 -0.176 -2.497 -2.825 1.2 1.6 -3.8
H22 0.632 -4.029 -1.014 3.7 2.4 -7.8
H23 1.883 -2.808 -0.519 -8.7 -2.9 -16.9
H24 2.899 -2.913 -2.838 0.3 4.0 0.3
H25 1.640 -4.109 -3.334 2.5 5.4 1.9
H26 1.469 1.494 1.937 -16.2 0.5 -6.2
H27 0.081 2.691 3.573 -9.5 -4.8 -7.8

Bond to hydrogen, length, relaxed length, force on H away from its neighbour:
N1–H14 0.988 1.007 19.8
N1–H15 1.080 1.005 -62.2
C3–H16 1.060 1.082 18.0
C4–H17 1.061 1.080 16.8
C6–H18 1.134 1.098 -22.0
C8–H19 1.113 1.093 -11.1
C8–H20 1.065 1.101 27.8
C9–H21 1.081 1.080 -0.1
C10–H22 1.088 1.079 -6.4
C10–H23 1.106 1.080 -18.5
C11–H24 1.079 1.080 1.5
C11–H25 1.089 1.080 -5.9
C12–H26 1.104 1.083 -17.0
C13–H27 1.098 1.083 -12.4

# Nc1ccc(O)o1

Energy above the relaxed shape: 22.5 kcal/mol

atom x y z Fx Fy Fz
N1 -1.312 0.694 1.689 128.3 -31.4 -16.2
C2 -0.433 0.090 0.661 -64.6 -0.8 77.1
C3 0.298 -1.053 0.582 8.9 60.0 -60.1
C4 1.056 -0.953 -0.682 -124.8 135.1 60.4
C5 0.546 0.264 -1.188 41.8 -70.2 -14.9
O6 0.802 0.758 -2.413 -15.4 49.1 10.0
O7 -0.384 0.859 -0.404 31.2 9.8 -43.2
H8 -1.188 0.109 2.481 -11.8 -4.8 19.5
H9 -2.208 0.803 1.412 -76.6 1.9 -24.1
H10 0.399 -1.714 1.333 5.8 -50.6 50.1
H11 1.666 -1.557 -1.145 70.5 -67.9 -48.2
H12 0.660 1.738 -2.333 6.6 -30.0 -10.4

Bond to hydrogen, length, relaxed length, force on H away from its neighbour:
N1–H8 0.992 1.008 16.9
N1–H9 0.944 1.010 80.0
C3–H10 1.006 1.075 71.3
C4–H11 0.975 1.073 109.0
O6–H12 0.993 0.961 -31.4

# C=C(C)C[C@@](N)(C#N)NC(C)=O

Energy above the relaxed shape: 31.0 kcal/mol

atom x y z Fx Fy Fz
C1 -0.813 0.997 2.336 0.0 -0.9 -0.2
C2 -0.150 1.437 1.261 -0.5 -0.6 0.0
C3 -0.648 2.581 0.431 0.6 0.8 0.6
C4 1.147 0.780 0.867 -0.6 0.2 0.5
C5 1.049 -0.128 -0.379 7.7 4.7 -2.4
N6 0.883 0.667 -1.584 -1.7 0.2 2.4
C7 2.305 -0.932 -0.419 0.4 -2.1 -0.4
N8 3.330 -1.468 -0.416 -1.3 1.4 0.6
N9 -0.071 -1.024 -0.209 1.9 -19.6 -35.3
C10 -0.418 -1.922 -1.175 89.5 -8.5 -114.3
C11 -1.678 -2.703 -0.917 10.0 0.6 -11.2
O12 0.390 -2.104 -2.381 -104.4 27.5 159.4
H13 -1.742 1.455 2.646 -0.1 0.2 0.1
H14 -0.430 0.187 2.944 0.1 0.3 -0.1
H15 0.104 3.373 0.395 -0.4 -0.3 -0.1
H16 -0.822 2.264 -0.594 0.0 0.0 -0.6
H17 -1.564 2.995 0.849 0.0 -0.1 0.1
H18 1.512 0.169 1.692 0.1 0.0 0.2
H19 1.910 1.531 0.653 0.1 -0.3 -0.2
H20 1.686 1.272 -1.704 0.1 -0.1 0.8
H21 0.854 0.032 -2.376 -0.6 -3.3 -0.9
H22 -0.730 -0.786 0.514 -2.8 -0.9 1.5
H23 -1.478 -3.753 -1.112 -0.4 -0.3 -0.4
H24 -2.049 -2.584 0.099 2.3 1.6 0.4
H25 -2.441 -2.370 -1.618 0.0 -0.4 -0.6

Bond to hydrogen, length, relaxed length, force on H away from its neighbour:
C1–H13 1.081 1.081 0.2
C1–H14 1.083 1.083 -0.2
C3–H15 1.093 1.093 -0.5
C3–H16 1.087 1.087 0.6
C3–H17 1.089 1.089 0.0
C4–H18 1.090 1.090 0.2
C4–H19 1.092 1.092 -0.1
N6–H20 1.013 1.013 -0.1
N6–H21 1.016 1.016 2.8
N9–H22 1.007 1.007 2.7
C11–H23 1.087 1.087 0.3
C11–H24 1.088 1.088 -0.2
C11–H25 1.088 1.088 0.3

# CC(=O)N/C(O)=C/C(=O)CCCO

Energy above the relaxed shape: 4.8 kcal/mol

atom x y z Fx Fy Fz
C1 3.290 2.828 -2.435 0.6 -0.2 0.4
C2 2.110 2.019 -1.962 0.1 -0.3 0.0
O3 0.981 2.210 -2.349 -0.2 0.0 0.0
N4 2.437 1.056 -1.022 0.3 0.5 -0.4
C5 1.593 0.190 -0.361 -0.4 -0.4 0.4
O6 2.280 -0.597 0.447 -0.2 -0.2 0.3
C7 0.235 0.122 -0.491 0.7 0.6 -0.5
C8 -0.482 -0.842 0.287 0.5 -0.8 1.1
O9 0.090 -1.627 1.073 0.7 -0.1 -1.8
C10 -1.980 -0.899 0.100 -0.5 0.0 0.3
C11 -2.695 -1.899 0.997 -3.6 -0.5 -0.7
C12 -2.980 -1.360 2.390 21.9 -5.2 0.7
O13 -1.775 -0.868 3.007 -112.7 67.6 34.7
H14 4.222 2.267 -2.402 -0.2 0.1 0.0
H15 3.097 3.162 -3.448 -0.4 0.2 -0.4
H16 3.391 3.704 -1.796 0.0 -0.1 0.0
H17 3.405 0.951 -0.766 0.0 0.0 0.0
H18 1.588 -1.183 0.882 -0.1 0.1 -0.2
H19 -0.273 0.787 -1.164 -0.2 -0.1 -0.1
H20 -2.373 0.110 0.245 0.2 -0.2 -0.1
H21 -2.146 -1.138 -0.953 -0.1 0.1 -0.1
H22 -2.098 -2.809 1.070 -0.1 0.1 0.1
H23 -3.648 -2.177 0.543 0.4 -0.1 -0.5
H24 -3.428 -2.152 2.999 1.3 1.8 0.6
H25 -3.702 -0.544 2.330 5.6 3.3 3.0
H26 -1.076 -1.351 2.756 86.1 -66.4 -37.0

Bond to hydrogen, length, relaxed length, force on H away from its neighbour:
C1–H14 1.088 1.088 -0.2
C1–H15 1.084 1.084 0.5
C1–H16 1.089 1.089 -0.1
N4–H17 1.007 1.007 0.0
O6–H18 1.006 1.006 -0.1
C7–H19 1.074 1.074 0.1
C10–H20 1.092 1.092 -0.3
C10–H21 1.092 1.092 0.1
C11–H22 1.091 1.091 -0.1
C11–H23 1.092 1.092 -0.1
C12–H24 1.095 1.095 -1.5
C12–H25 1.091 1.091 -1.4
O13–H26 0.886 0.962 114.6